## Reaction energies, calculated (gas phase, 298.15 K, ±0.5 to 1.2 kcal/mol)

reaction: type; reaction enthalpy (kcal/mol)
C=Cc1nnc(NN)[nH]1 + O → NNc1nnc(CCO)[nH]1: addition of water to the C=C bond; -9.8
C=Cc1nnc(NN)[nH]1 + C=CC=C → NNc1nnc(C2CC=CCC2)[nH]1: Diels-Alder reaction with 1,3-butadiene; -38.1
C=Cc1nnc(NN)[nH]1 + C → C=C + Cc1nnc(NN)[nH]1: exchange of groups with methane; 6.7
C=Cc1nnc(NN)[nH]1 + Cl → NNc1nnc(CCCl)[nH]1: addition of hydrogen chloride to the C=C bond; -13.5
C=Cc1nnc(NN)[nH]1 + Br → NNc1nnc(CCBr)[nH]1: addition of hydrogen bromide to the C=C bond; -15.5
C=Cc1nnc(NN)[nH]1 + Br → CC(Br)c1nnc(NN)[nH]1: addition of hydrogen bromide to the C=C bond; -16.2
C=Cc1nnc(NN)[nH]1 + BrBr → NNc1nnc(C(Br)CBr)[nH]1: addition of bromine to the C=C bond; -24.7
C=Cc1nnc(NN)[nH]1 + Cl → CC(Cl)c1nnc(NN)[nH]1: addition of hydrogen chloride to the C=C bond; -14.0
C=Cc1nnc(NN)s1 + [H][H] → CCc1nnc(NN)s1: hydrogenation of the C=C bond; -28.4
C=Cc1nnc(NN)s1 + O → CC(O)c1nnc(NN)s1: addition of water to the C=C bond; -9.6
C=Cc1nnc(NN)s1 + Cl → CC(Cl)c1nnc(NN)s1: addition of hydrogen chloride to the C=C bond; -12.8
C=Cc1nnc(NN)s1 + Cl → NNc1nnc(CCCl)s1: addition of hydrogen chloride to the C=C bond; -12.0
C=Cc1nnc(NN)s1 + C=CC=C → NNc1nnc(C2CC=CCC2)s1: Diels-Alder reaction with 1,3-butadiene; -38.0
C=Cc1nnc(NN)s1 + BrBr → NNc1nnc(C(Br)CBr)s1: addition of bromine to the C=C bond; -23.8
C=Cc1nnc(NN)s1 + O → NNc1nnc(CCO)s1: addition of water to the C=C bond; -9.0
C=Cc1nnc(NN)s1 + C → C=C + Cc1nnc(NN)s1: exchange of groups with methane; 6.7
C=Cc1nncnc1NC(F)F + [H][H] → CCc1nncnc1NC(F)F: hydrogenation of the C=C bond; -30.6
C=Cc1nncnc1NC(F)F + Cl → CC(Cl)c1nncnc1NC(F)F: addition of hydrogen chloride to the C=C bond; -15.9
C=Cc1nncnc1NC(F)F + Cl → FC(F)Nc1ncnnc1CCCl: addition of hydrogen chloride to the C=C bond; -15.1
C=Cc1nncnc1NC(F)F + O[N+](=O)[O-] → C=Cc1nnc([N+](=O)[O-])nc1NC(F)F + O: nitration of the aromatic ring with nitric acid; -22.6
C=Cc1nncnc1NC(F)F + C=CC=C → FC(F)Nc1ncnnc1C1CC=CCC1: Diels-Alder reaction with 1,3-butadiene; -39.4
C=Cc1nncnc1NC(F)F + O → CC(O)c1nncnc1NC(F)F: addition of water to the C=C bond; -13.9
C=Cc1nncnc1NC(F)F + ClCl → C=Cc1nnc(Cl)nc1NC(F)F + Cl: chlorination of the aromatic ring; -28.7
C=Cc1nncnc1NC(F)F + ClCl → C=Cc1nncnc1NC(F)(F)Cl + Cl: chlorination of a saturated carbon; -24.2
C=Cc1nnn(C)n1 + Cl → Cn1nnc(CCCl)n1: addition of hydrogen chloride to the C=C bond; -13.0
C=Cc1nnn(C)n1 + C=CC=C → Cn1nnc(C2CC=CCC2)n1: Diels-Alder reaction with 1,3-butadiene; -38.4
C=Cc1nnn(C)n1 + ClCl → C=Cc1nnn(CCl)n1 + Cl: chlorination of a saturated carbon; -24.5
C=Cc1nnn(C)n1 + C → C=C + Cc1nnn(C)n1: exchange of groups with methane; 5.8
C=Cc1nnn(C)n1 + O → CC(O)c1nnn(C)n1: addition of water to the C=C bond; -9.3
C=Cc1nnn(C)n1 + Cl → CC(Cl)c1nnn(C)n1: addition of hydrogen chloride to the C=C bond; -12.7
C=Cc1nnn(C)n1 + Br → Cn1nnc(CCBr)n1: addition of hydrogen bromide to the C=C bond; -15.2
C=Cc1nnn(C)n1 + BrBr → Cn1nnc(C(Br)CBr)n1: addition of bromine to the C=C bond; -24.9
C=Cc1nnncc1C + Cl → Cc1cnnnc1C(C)Cl: addition of hydrogen chloride to the C=C bond; -13.7
C=Cc1nnncc1C + O[N+](=O)[O-] → C=Cc1nnnc([N+](=O)[O-])c1C + O: nitration of the aromatic ring with nitric acid; -22.9
C=Cc1nnncc1C + Br → Cc1cnnnc1CCBr: addition of hydrogen bromide to the C=C bond; -16.3
C=Cc1nnncc1C + C → C=C + Cc1cnnnc1C: exchange of groups with methane; 5.2
C=Cc1nnncc1C + O → Cc1cnnnc1C(C)O: addition of water to the C=C bond; -11.2
C=Cc1nnncc1C + ClCl → C=Cc1nnnc(Cl)c1C + Cl: chlorination of the aromatic ring; -28.9
C=Cc1nnncc1C + C=CC=C → Cc1cnnnc1C1CC=CCC1: Diels-Alder reaction with 1,3-butadiene; -38.5
C=Cc1nnncc1C + ClCl → C=Cc1nnncc1CCl + Cl: chlorination of a saturated carbon; -24.7
C=Cc1nnns1 + C → C=C + Cc1nnns1: exchange of groups with methane; 5.6
C=Cc1nnns1 + Br → BrCCc1nnns1: addition of hydrogen bromide to the C=C bond; -14.9
C=Cc1nnns1 + O → CC(O)c1nnns1: addition of water to the C=C bond; -10.0
C=Cc1nnns1 + BrBr → BrCC(Br)c1nnns1: addition of bromine to the C=C bond; -23.1
C=Cc1nnns1 + Br → CC(Br)c1nnns1: addition of hydrogen bromide to the C=C bond; -14.7
C=Cc1nnns1 + Cl → CC(Cl)c1nnns1: addition of hydrogen chloride to the C=C bond; -13.0
C=Cc1nnns1 + O → OCCc1nnns1: addition of water to the C=C bond; -9.4
C=Cc1nnns1 + [H][H] → CCc1nnns1: hydrogenation of the C=C bond; -29.4
C=Cc1nonc1CC(CC1NCCCC1O)C(=O)OC + [H][H] → CCc1nonc1CC(CC1NCCCC1O)C(=O)OC: hydrogenation of the C=C bond; -27.2
C=Cc1nonc1CC(CC1NCCCC1O)C(=O)OC + Br → COC(=O)C(Cc1nonc1CCBr)CC1NCCCC1O: addition of hydrogen bromide to the C=C bond; -12.8
C=Cc1nonc1CC(CC1NCCCC1O)C(=O)OC + O → C=Cc1nonc1CC(CC1NCCCC1O)C(=O)O + CO: hydrolysis of the C(=O)-O bond; 9.7
C=Cc1nonc1CC(CC1NCCCC1O)C(=O)OC → C=Cc1nonc1CC(CC1=CCCCN1)C(=O)OC + O: loss of water; 5.6
C=Cc1nonc1CC(CC1NCCCC1O)C(=O)OC + ClCl → C=Cc1nonc1C(Cl)C(CC1NCCCC1O)C(=O)OC + Cl: chlorination of a saturated carbon; -21.9
C=Cc1nonc1CC(CC1NCCCC1O)C(=O)OC + Br → COC(=O)C(Cc1nonc1C(C)Br)CC1NCCCC1O: addition of hydrogen bromide to the C=C bond; -10.3
C=Cc1nonc1CC(CC1NCCCC1O)C(=O)OC + C → C=C + COC(=O)C(Cc1nonc1C)CC1NCCCC1O: exchange of groups with methane; 7.6
C=Cc1nonc1CC(CC1NCCCC1O)C(=O)OC + Cl → COC(=O)C(Cc1nonc1C(C)Cl)CC1NCCCC1O: addition of hydrogen chloride to the C=C bond; -11.8
C=Cc1nsc(CC(=O)C(C)(C)C)n1 + ClCl → C=Cc1nsc(C(Cl)C(=O)C(C)(C)C)n1 + Cl: chlorination of a saturated carbon; -23.1
C=Cc1nsc(CC(=O)C(C)(C)C)n1 + C=CC=C → CC(C)(C)C(=O)Cc1nc(C2CC=CCC2)ns1: Diels-Alder reaction with 1,3-butadiene; -37.0
C=Cc1nsc(CC(=O)C(C)(C)C)n1 + O → C=Cc1nsc(CC(O)(O)C(C)(C)C)n1: hydration of the carbonyl group; -7.4
C=Cc1nsc(CC(=O)C(C)(C)C)n1 + BrBr → CC(C)(C)C(=O)Cc1nc(C(Br)CBr)ns1: addition of bromine to the C=C bond; -26.0
C=Cc1nsc(CC(=O)C(C)(C)C)n1 + NO → C=Cc1nsc(CC(=NO)C(C)(C)C)n1 + O: oxime formation; -11.2
C=Cc1nsc(CC(=O)C(C)(C)C)n1 + C#N → C=Cc1nsc(CC(O)(C#N)C(C)(C)C)n1: addition of hydrogen cyanide to the carbonyl group; -13.0
C=Cc1nsc(CC(=O)C(C)(C)C)n1 + [H][H] → C=Cc1nsc(CC(O)C(C)(C)C)n1: hydrogenation of the C=O bond; -16.7
C=Cc1nsc(CC(=O)C(C)(C)C)n1 + Br → CC(Br)c1nsc(CC(=O)C(C)(C)C)n1: addition of hydrogen bromide to the C=C bond; -14.5
C=Cc1oc(OC(=O)c2cccc3cn[nH]c23)nc1S + C → C=C + Cc1oc(OC(=O)c2cccc3cn[nH]c23)nc1S: exchange of groups with methane; 6.9
C=Cc1oc(OC(=O)c2cccc3cn[nH]c23)nc1S + O → O=C(Oc1nc(S)c(CCO)o1)c1cccc2cn[nH]c12: addition of water to the C=C bond; -6.0
C=Cc1oc(OC(=O)c2cccc3cn[nH]c23)nc1S + Br → CC(Br)c1oc(OC(=O)c2cccc3cn[nH]c23)nc1S: addition of hydrogen bromide to the C=C bond; -14.7
C=Cc1oc(OC(=O)c2cccc3cn[nH]c23)nc1S + O[N+](=O)[O-] → C=Cc1oc(OC(=O)c2ccc([N+](=O)[O-])c3cn[nH]c23)nc1S + O: nitration of the aromatic ring with nitric acid; -27.6
C=Cc1oc(OC(=O)c2cccc3cn[nH]c23)nc1S + BrBr → O=C(Oc1nc(S)c(C(Br)CBr)o1)c1cccc2cn[nH]c12: addition of bromine to the C=C bond; -24.1
C=Cc1oc(OC(=O)c2cccc3cn[nH]c23)nc1S + Cl → O=C(Oc1nc(S)c(CCCl)o1)c1cccc2cn[nH]c12: addition of hydrogen chloride to the C=C bond; -11.6
C=Cc1oc(OC(=O)c2cccc3cn[nH]c23)nc1S + O[N+](=O)[O-] → C=Cc1oc(OC(=O)c2cccc3c([N+](=O)[O-])n[nH]c23)nc1S + O: nitration of the aromatic ring with nitric acid; -25.6
C=Cc1sc([N+](=O)[O-])nc1N + Br → CC(Br)c1sc([N+](=O)[O-])nc1N: addition of hydrogen bromide to the C=C bond; -16.6
C=Cc1sc([N+](=O)[O-])nc1N + O → Nc1nc([N+](=O)[O-])sc1CCO: addition of water to the C=C bond; -8.4
C=Cc1sc([N+](=O)[O-])nc1N + 3 [H][H] → C=Cc1sc(N)nc1N + 2 O: reduction of the nitro group with hydrogen; -119.2
C=Cc1sc([N+](=O)[O-])nc1N + O → CC(O)c1sc([N+](=O)[O-])nc1N: addition of water to the C=C bond; -9.9
C=Cc1sc([N+](=O)[O-])nc1N + C → C=C + Cc1sc([N+](=O)[O-])nc1N: exchange of groups with methane; 7.6
C=Cc1sc([N+](=O)[O-])nc1N + Cl → Nc1nc([N+](=O)[O-])sc1CCCl: addition of hydrogen chloride to the C=C bond; -12.6
C=Cc1sc([N+](=O)[O-])nc1N + [H][H] → CCc1sc([N+](=O)[O-])nc1N: hydrogenation of the C=C bond; -27.5
C=Cc1sc([N+](=O)[O-])nc1N + Cl → CC(Cl)c1sc([N+](=O)[O-])nc1N: addition of hydrogen chloride to the C=C bond; -13.3
C=Cc1scc(C)c1O + O[N+](=O)[O-] → C=Cc1sc([N+](=O)[O-])c(C)c1O + O: nitration of the aromatic ring with nitric acid; -26.5
C=Cc1scc(C)c1O + O → Cc1csc(CCO)c1O: addition of water to the C=C bond; -9.7
C=Cc1scc(C)c1O + Cl → Cc1csc(C(C)Cl)c1O: addition of hydrogen chloride to the C=C bond; -14.6
C=Cc1scc(C)c1O + O → Cc1csc(C(C)O)c1O: addition of water to the C=C bond; -11.5
C=Cc1scc(C)c1O + ClCl → C=Cc1scc(CCl)c1O + Cl: chlorination of a saturated carbon; -28.3
C=Cc1scc(C)c1O + BrBr → Cc1csc(C(Br)CBr)c1O: addition of bromine to the C=C bond; -26.3
C=Cc1scc(C)c1O + Cl → Cc1csc(CCCl)c1O: addition of hydrogen chloride to the C=C bond; -13.3
C=Cc1scc(C)c1O + C=CC=C → Cc1csc(C2CC=CCC2)c1O: Diels-Alder reaction with 1,3-butadiene; -37.6
C=Cc1scnc1F + Cl → CC(Cl)c1scnc1F: addition of hydrogen chloride to the C=C bond; -12.5
C=Cc1scnc1F + Br → Fc1ncsc1CCBr: addition of hydrogen bromide to the C=C bond; -13.7
C=Cc1scnc1F + C=CC=C → Fc1ncsc1C1CC=CCC1: Diels-Alder reaction with 1,3-butadiene; -37.4
C=Cc1scnc1F + O → CC(O)c1scnc1F: addition of water to the C=C bond; -7.7
C=Cc1scnc1F + O → OCCc1scnc1F: addition of water to the C=C bond; -6.5
C=Cc1scnc1F + ClCl → C=Cc1sc(Cl)nc1F + Cl: chlorination of the aromatic ring; -26.3
C=Cc1scnc1F + O[N+](=O)[O-] → C=Cc1sc([N+](=O)[O-])nc1F + O: nitration of the aromatic ring with nitric acid; -22.8
C=Cc1scnc1F + BrBr → Fc1ncsc1C(Br)CBr: addition of bromine to the C=C bond; -24.3